## Conformers, calculated (isolated molecules, atoms numbered as in the SMILES, hydrogens last, from a machine-learned potential, ±0.4 kJ/mol)

### CCCC(=C=O)CO

| conformer | shape | energy above the lowest (kJ/mol) |
| --- | --- | --- |
| 1 | C1-C2-C3-C4 176°; C2-C3-C4-C5 109°; C3-C4-C7-O8 -63°; C4-C7-O8-H18 -58° | 0.00 |
| 2 | C1-C2-C3-C4 180°; C2-C3-C4-C5 -2°; C3-C4-C7-O8 -64°; C4-C7-O8-H18 -59° | 0.11 |
| 3 | C1-C2-C3-C4 65°; C2-C3-C4-C5 -106°; C3-C4-C7-O8 -69°; C4-C7-O8-H18 -58° | 1.03 |
| 4 | C1-C2-C3-C4 68°; C2-C3-C4-C5 14°; C3-C4-C7-O8 66°; C4-C7-O8-H18 57° | 1.68 |
| 5 | C1-C2-C3-C4 -59°; C2-C3-C4-C5 -83°; C3-C4-C7-O8 65°; C4-C7-O8-H18 57° | 3.68 |

### CCCC(=C=O)Oc1ccccc1

| conformer | shape | energy above the lowest (kJ/mol) |
| --- | --- | --- |
| 1 | C1-C2-C3-C4 62°; C2-C3-C4-C5 -120°; C3-C4-O7-C8 76°; C4-O7-C8-C9 -164° | 0.00 |
| 2 | C1-C2-C3-C4 -63°; C2-C3-C4-C5 117°; C3-C4-O7-C8 -79°; C4-O7-C8-C9 167° | 0.00 |
| 3 | C1-C2-C3-C4 -177°; C2-C3-C4-C5 -116°; C3-C4-O7-C8 78°; C4-O7-C8-C9 -166° | 0.93 |
| 4 | C1-C2-C3-C4 -176°; C2-C3-C4-C5 -122°; C3-C4-O7-C8 -98°; C4-O7-C8-C9 168° | 3.26 |
| 5 | C1-C2-C3-C4 -72°; C2-C3-C4-C5 120°; C3-C4-O7-C8 100°; C4-O7-C8-C9 25° | 3.96 |

### CCCC(=C=O)c1ccc(N)cc1

| conformer | shape | energy above the lowest (kJ/mol) |
| --- | --- | --- |
| 1 | C1-C2-C3-C4 65°; C2-C3-C4-C5 -111°; C3-C4-C7-C8 14°; C9-C10-N11-H23 27° | 0.00 |
| 2 | C1-C2-C3-C4 -64°; C2-C3-C4-C5 113°; C3-C4-C7-C8 -18°; C9-C10-N11-H23 27° | 0.08 |
| 3 | C1-C2-C3-C4 175°; C2-C3-C4-C5 112°; C3-C4-C7-C8 -17°; C9-C10-N11-H23 -27° | 0.87 |
| 4 | C1-C2-C3-C4 -175°; C2-C3-C4-C5 -110°; C3-C4-C7-C8 -167°; C9-C10-N11-H23 27° | 0.99 |